**Calculated conformers (gas phase, atoms numbered as in the SMILES, hydrogens last, ±0.004 eV)**

COC[C@@H]1CC[C@@H](CO)C1

conformer  shape                                                                       energy above the lowest (eV)
1          C1-O2-C3-C4 180°; O2-C3-C4-C5 -62°; C6-C7-C8-O9 -64°; C7-C8-O9-H24 61°      0.000
2          C1-O2-C3-C4 -179°; O2-C3-C4-C5 -178°; C6-C7-C8-O9 -64°; C7-C8-O9-H24 62°    0.005
3          C1-O2-C3-C4 -180°; O2-C3-C4-C5 -177°; C6-C7-C8-O9 -177°; C7-C8-O9-H24 -60°  0.005
4          C1-O2-C3-C4 -180°; O2-C3-C4-C5 -178°; C6-C7-C8-O9 -62°; C7-C8-O9-H24 180°   0.007
5          C1-O2-C3-C4 179°; O2-C3-C4-C5 62°; C6-C7-C8-O9 177°; C7-C8-O9-H24 59°       0.009

COC[C@@H]1CC[C@H](CO)C1

conformer  shape                                                                      energy above the lowest (eV)
1          C1-O2-C3-C4 -180°; O2-C3-C4-C5 -62°; C6-C7-C8-O9 179°; C7-C8-O9-H24 -179°  0.000
2          C1-O2-C3-C4 -180°; O2-C3-C4-C5 62°; C6-C7-C8-O9 178°; C7-C8-O9-H24 63°     0.000
3          C1-O2-C3-C4 -180°; O2-C3-C4-C5 -179°; C6-C7-C8-O9 63°; C7-C8-O9-H24 -180°  0.001
4          C1-O2-C3-C4 180°; O2-C3-C4-C5 -63°; C6-C7-C8-O9 177°; C7-C8-O9-H24 62°     0.001
5          C1-O2-C3-C4 180°; O2-C3-C4-C5 60°; C6-C7-C8-O9 179°; C7-C8-O9-H24 179°     0.006